Reaction thermochemistry, computed (isolated molecules, 298.15 K, ±3 kJ/mol):

reaction                                                                                                type                                              reaction enthalpy (kJ/mol)  ΔG (kJ/mol)
CC(CC=O)c1ccncc1 + methanol, CO ⇌ COC(O)CC(C)c1ccncc1                                                   addition of methanol to the carbonyl group        -55                         0
NC(C(=O)OC[N+](=O)[O-])C1CC1 + hydrogen, [H][H] ⇌ CCCC(N)C(=O)OC[N+](=O)[O-]                            opening of the three-membered ring with hydrogen  -152                        -121
CC(C)(C)CC(Br)c1ccc(Cl)cc1 + hydrogen chloride, Cl ⇌ CC(C)(C)CC(Cl)c1ccc(Cl)cc1 + hydrogen bromide, Br  exchange of bromine for chlorine                  10                          10